## Conformers of O=C(Nc1cncnc1)c1nccnn1 (computed, gas phase, atoms numbered as in the SMILES, hydrogens last, machine-learned potential, ±0.004 eV)

conformer,shape,relative energy (eV)
1,O1-C2-N3-C4 0°; C2-N3-C4-C5 -180°; O1-C2-C10-N11 0°; hydrogen bond N3-H···N15 2.11 Å,0.000
2,O1-C2-N3-C4 0°; C2-N3-C4-C5 0°; O1-C2-C10-N11 180°; hydrogen bond N3-H···N11 2.13 Å,0.077